# Bond dissociation enthalpies, calculated (isolated molecules, 298.15 K, some bonds left out, from a machine-learned potential, ±2 kJ/mol)

## CC(CS(C)(=O)=O)C(C)(C)C

bond: radicals formed | bond dissociation enthalpy (kJ/mol)
C-C: methyl radical, [CH3] + CC(C)(C)[CH]CS(C)(=O)=O | 354
C-C: C[CH]C(C)(C)C + [CH2]S(C)(=O)=O | 375
C-S: [CH2]C(C)C(C)(C)C + C[S](=O)=O | 300
C-S: CC(C[S](=O)=O)C(C)(C)C + methyl radical, [CH3] | 297
C-C: C[CH]CS(C)(=O)=O + tert-butyl radical, C[C](C)C | 338
C-C: C[C](C)C(C)CS(C)(=O)=O + methyl radical, [CH3] | 355
C-H: [CH2]C(CS(C)(=O)=O)C(C)(C)C + hydrogen atom, [H] | 427
C-H: C[C](CS(C)(=O)=O)C(C)(C)C + hydrogen atom, [H] | 394
C-H: CC([CH]S(C)(=O)=O)C(C)(C)C + hydrogen atom, [H] | 413
C-H: [CH2]S(=O)(=O)CC(C)C(C)(C)C + hydrogen atom, [H] | 436
C-H: [CH2]C(C)(C)C(C)CS(C)(=O)=O + hydrogen atom, [H] | 426

## CC(CS(C)(=O)=O)C(F)(F)F

C-C: methyl radical, [CH3] + CS(=O)(=O)C[CH]C(F)(F)F | 379
C-C: C[CH]C(F)(F)F + [CH2]S(C)(=O)=O | 384
C-S: [CH2]C(C)C(F)(F)F + C[S](=O)=O | 298
C-S: CC(C[S](=O)=O)C(F)(F)F + methyl radical, [CH3] | 302
C-C: C[CH]CS(C)(=O)=O + F[C](F)F | 403
C-F: CC(CS(C)(=O)=O)[C](F)F + fluorine atom, [F] | 533
C-H: [CH2]C(CS(C)(=O)=O)C(F)(F)F + hydrogen atom, [H] | 431
C-H: C[C](CS(C)(=O)=O)C(F)(F)F + hydrogen atom, [H] | 405
C-H: CC([CH]S(C)(=O)=O)C(F)(F)F + hydrogen atom, [H] | 422
C-H: [CH2]S(=O)(=O)CC(C)C(F)(F)F + hydrogen atom, [H] | 438

## CC(CS(C)(=O)=O)C(N)=O

C-C: methyl radical, [CH3] + CS(=O)(=O)C[CH]C(N)=O | 349
C-C: C[CH]C(N)=O + [CH2]S(C)(=O)=O | 367
C-S: [CH2]C(C)C(N)=O + C[S](=O)=O | 312
C-S: CC(C[S](=O)=O)C(N)=O + methyl radical, [CH3] | 305
C-C: C[CH]CS(C)(=O)=O + N[C]=O | 358
C-N: CC([C]=O)CS(C)(=O)=O + amino radical, [NH2] | 426
C-H: [CH2]C(CS(C)(=O)=O)C(N)=O + hydrogen atom, [H] | 429
C-H: C[C](CS(C)(=O)=O)C(N)=O + hydrogen atom, [H] | 379
C-H: CC([CH]S(C)(=O)=O)C(N)=O + hydrogen atom, [H] | 415
C-H: [CH2]S(=O)(=O)CC(C)C(N)=O + hydrogen atom, [H] | 436
N-H: CC(CS(C)(=O)=O)C([NH])=O + hydrogen atom, [H] | 476

## CC(CS(C)(=O)=O)N(C)C

C-C: methyl radical, [CH3] + CN(C)[CH]CS(C)(=O)=O | 333
C-C: C[CH]N(C)C + [CH2]S(C)(=O)=O | 356
C-S: [CH2]C(C)N(C)C + C[S](=O)=O | 307
C-S: CC(C[S](=O)=O)N(C)C + methyl radical, [CH3] | 298
C-N: C[CH]CS(C)(=O)=O + C[N]C | 321
C-N: C[N]C(C)CS(C)(=O)=O + methyl radical, [CH3] | 321
C-H: [CH2]C(CS(C)(=O)=O)N(C)C + hydrogen atom, [H] | 429
C-H: C[C](CS(C)(=O)=O)N(C)C + hydrogen atom, [H] | 376
C-H: CC([CH]S(C)(=O)=O)N(C)C + hydrogen atom, [H] | 423
C-H: [CH2]S(=O)(=O)CC(C)N(C)C + hydrogen atom, [H] | 436
C-H: [CH2]N(C)C(C)CS(C)(=O)=O + hydrogen atom, [H] | 384

## CC(CS(C)(=O)=O)OO

C-S: [CH2]C(C)OO + C[S](=O)=O | 313
C-S: CC(C[S](=O)=O)OO + methyl radical, [CH3] | 305
C-O: C[CH]CS(C)(=O)=O + [O]O | 298
O-O: CC([O])CS(C)(=O)=O + hydroxyl radical, [OH] | 198
C-H: [CH2]C(CS(C)(=O)=O)OO + hydrogen atom, [H] | 434
C-H: CC([CH]S(C)(=O)=O)OO + hydrogen atom, [H] | 422
C-H: [CH2]S(=O)(=O)CC(C)OO + hydrogen atom, [H] | 439
O-H: CC(CS(C)(=O)=O)O[O] + hydrogen atom, [H] | 370

## CC(CS(C)(=O)=O)OS(C)(=O)=O

C-C: methyl radical, [CH3] + CS(=O)(=O)C[CH]OS(C)(=O)=O | 378
C-C: C[CH]OS(C)(=O)=O + [CH2]S(C)(=O)=O | 390
C-S: [CH2]C(C)OS(C)(=O)=O + C[S](=O)=O | 309
C-S: CC(C[S](=O)=O)OS(C)(=O)=O + methyl radical, [CH3] | 305
C-O: C[CH]CS(C)(=O)=O + CS([O])(=O)=O | 369
O-S: CC([O])CS(C)(=O)=O + C[S](=O)=O | 350
C-S: CC(CS(C)(=O)=O)O[S](=O)=O + methyl radical, [CH3] | 334
C-H: [CH2]C(CS(C)(=O)=O)OS(C)(=O)=O + hydrogen atom, [H] | 433
C-H: C[C](CS(C)(=O)=O)OS(C)(=O)=O + hydrogen atom, [H] | 410
C-H: CC([CH]S(C)(=O)=O)OS(C)(=O)=O + hydrogen atom, [H] | 426
C-H: [CH2]S(=O)(=O)CC(C)OS(C)(=O)=O + hydrogen atom, [H] | 437
C-H: [CH2]S(=O)(=O)OC(C)CS(C)(=O)=O + hydrogen atom, [H] | 439